Bonds broken and formed (calculated, gas phase, 298.15 K, bond dissociation enthalpies in kJ/mol, ±2 kJ/mol)

CC(=O)Oc1cnccc1Cl + N (ammonia) → CC(N)=O (acetamide) + Oc1cnccc1Cl; broken C-O in CC(=O)Oc1cnccc1Cl 320, N-H in N (ammonia) 449; formed C-N in CC(N)=O (acetamide) 410, O-H in Oc1cnccc1Cl 376; ΔH 769 - 786 = -17 kJ/mol

CC(=O)Oc1cnccc1N(C)C + S (hydrogen sulfide) → CC(=O)Oc1cnccc1S + CNC (dimethylamine); broken C-N in CC(=O)Oc1cnccc1N(C)C 401, S-H in S (hydrogen sulfide) 380; formed C-S in CC(=O)Oc1cnccc1S 371, N-H in CNC (dimethylamine) 393; ΔH 781 - 764 = 17 kJ/mol